Enthalpies of isomers (calculated, isolated molecules, 298.15 K, from a machine-learned potential, ±0.5 kcal/mol)

**C13H13NO**

isomer                      ΔH relative to the lowest isomer listed (kcal/mol)
C#CCNC(=O)c1cccc(C2CC2)c1   12.8
C#Cc1cccc(/C=C/CNC(C)=O)c1  0.0

**C6H13P**

isomer           ΔH relative to the lowest isomer listed (kcal/mol)
CC[P@@H]CC1CC1   9.8
CC[P@@](C)C1CC1  2.8
CP(C)C1(C)CC1    0.0

**C8H9ClO2Si**

isomer                     ΔH relative to the lowest isomer listed (kcal/mol)
O=C(O)C[SiH2]c1ccc(Cl)cc1  0.0
O=C(O)[SiH2]Cc1ccc(Cl)cc1  6.6